Conformers of CC(=O)N[C@@]1(CN)C[C@@H]2CN(C(N)=O)CN[C@@]23CCS[C@H]3C1 (computed, isolated molecules, atoms numbered as in the SMILES, hydrogens last, ±0.004 eV)

conformer	shape	ΔE (eV)
1	C1-C2-N4-C5 177°; C2-N4-C5-C6 171°; N4-C5-C6-N7 56°; C5-C6-N7-H29 -171°; C10-N11-C12-N13 -153°	0.000
2	C1-C2-N4-C5 176°; C2-N4-C5-C6 -59°; N4-C5-C6-N7 -174°; C5-C6-N7-H29 91°; C10-N11-C12-N13 34°	0.056
3	C1-C2-N4-C5 -175°; C2-N4-C5-C6 178°; N4-C5-C6-N7 -45°; C5-C6-N7-H29 -74°; C10-N11-C12-N13 169°; N4 on C5 equatorial; C6 on C5 axial; C10 on C9 axial; N16 on C17 equatorial; C18 on C17 axial; S20 on C21 equatorial; hydrogen bond N4-H···N7 2.14 Å	0.090
4	C1-C2-N4-C5 -167°; C2-N4-C5-C6 63°; N4-C5-C6-N7 62°; C5-C6-N7-H29 81°; C10-N11-C12-N13 172°	0.134